## Reaction enthalpies from bond strengths (computed, isolated molecules, 298.15 K, bond dissociation enthalpies in kJ/mol, machine-learned potential, ±2 kJ/mol)

CC(=O)CC(O)C1CC1 + O -> OC1CC1 + CC(=O)CCO: ΔH 69.8 kJ/mol
  broken: C-C in CC(=O)CC(O)C1CC1 399.0, O-H in O 496.4
  formed: C-O in OC1CC1 429.6, C-H in CC(=O)CCO 396.0

CC(=O)CC(O)C1CO1 + [H][H] -> C1CO1 + CC(=O)CCO: ΔH -8.3 kJ/mol
  broken: C-C in CC(=O)CC(O)C1CO1 387.1, H-H in [H][H] 435.4
  formed: C-H in C1CO1 434.8, C-H in CC(=O)CCO 396.0

CC(=O)CC(O)CC(=O)O + C -> CO + CC(=O)CCCC(=O)O: ΔH 45.8 kJ/mol
  broken: O-C in CC(=O)CC(O)CC(=O)O 410.8, C-H in C 438.0
  formed: O-C in CO 384.1, C-H in CC(=O)CCCC(=O)O 418.9